Calculated electron affinities of radicals (isolated molecules, 298.15 K, machine-learned potential, ±2 kJ/mol)

radical: anion, electron affinity (kJ/mol)
- CP(C)C1=C[C](C=O)C1: CP(C)C1=C[C-](C=O)C1, 183.5
- [CH2]S(=O)(=O)C1=CCC1: [CH2-]S(=O)(=O)C1=CCC1, 229.5
- [CH2]S(=O)(=O)C1=CC(C(F)(F)F)C1: [CH2-]S(=O)(=O)C1=CC(C(F)(F)F)C1, 258.7
- CP(C)C1=CC(B([O])O)C1: CP(C)C1=CC(B([O-])O)C1, 290.7